Computed electron affinities of radicals (isolated molecules, 298.15 K, machine-learned potential, ±2 kJ/mol):

| radical | anion | electron affinity (kJ/mol) |
| --- | --- | --- |
| [NH]Cc1c[nH]c(C=O)n1 | [NH-]Cc1c[nH]c(C=O)n1 | 116.8 |
| N[C](Br)C(=O)OCc1ccccc1 | N[C-](Br)C(=O)OCc1ccccc1 | 150.9 |
| N#C[C]1CC=CC(=O)C1 | N#C[C-]1CC=CC(=O)C1 | 169.2 |
| [CH2]C(=O)NC=CN(C)Cc1ccc(C)cc1 | [CH2-]C(=O)NC=CN(C)Cc1ccc(C)cc1 | 175.3 |
| CC(=O)[N]C=CN(C)Cc1ccc(C)cc1 | CC(=O)[N-]C=CN(C)Cc1ccc(C)cc1 | 179.5 |
| CC(C)(C)c1cccc(C=C[CH]C=O)c1 | CC(C)(C)c1cccc(C=C[CH-]C=O)c1 | 199.3 |
| C[Si](C)(C)[C](NC(F)F)C(=O)O | C[Si](C)(C)[C-](NC(F)F)C(=O)O | 205.9 |
| N#CC1[CH]C(=O)C=CC1 | N#CC1[CH-]C(=O)C=CC1 | 228.9 |
| [S]c1cccc(-c2ccccc2)n1 | [S-]c1cccc(-c2ccccc2)n1 | 261.6 |
| C[Si](C)(C)C([N]C(F)F)C(=O)O | C[Si](C)(C)C([N-]C(F)F)C(=O)O | 286.2 |
| NCC1=C[N]C(C=O)=N1 | NCc1c[n-]c(C=O)n1 | 319.0 |
| Cc1c([O])nnc(S(N)(=O)=O)c1NC(=O)N(C)c1nscc1Cl | Cc1c([O-])nnc(S(N)(=O)=O)c1NC(=O)N(C)c1nscc1Cl | 350.4 |
| Cc1c(O)nnc(S(N)(=O)=O)c1[N]C(=O)N(C)c1nscc1Cl | Cc1c(O)nnc(S(N)(=O)=O)c1[N-]C(=O)N(C)c1nscc1Cl | 388.7 |
| Cc1c(O)nnc(S([NH])(=O)=O)c1NC(=O)N(C)c1nscc1Cl | Cc1c(O)nnc(S([NH-])(=O)=O)c1NC(=O)N(C)c1nscc1Cl | 389.5 |